# Geometry of CC(=O)ONC[Si](C)(C)C, C6H15NO2Si, calculated (isolated molecules, Å, at the energy minimum)

25
CC(=O)ONC[Si](C)(C)C C6H15NO2Si
C 0.586 -4.125 1.530
C 0.678 -2.634 1.422
O 1.688 -1.983 1.528
O -0.534 -2.094 1.181
N -0.505 -0.652 1.003
C -0.371 -0.381 -0.424
Si -0.266 1.487 -0.706
C 0.121 1.750 -2.512
C -1.895 2.271 -0.256
C 1.103 2.174 0.363
H 0.660 -4.548 0.529
H 1.413 -4.491 2.129
H -0.366 -4.425 1.957
H 0.378 -0.398 1.445
H -1.261 -0.761 -0.929
H 0.504 -0.878 -0.861
H -0.654 1.321 -3.148
H 1.071 1.288 -2.784
H 0.190 2.813 -2.745
H -2.163 2.035 0.774
H -1.851 3.356 -0.357
H -2.697 1.908 -0.901
H 0.871 2.068 1.424
H 2.049 1.664 0.174
H 1.252 3.236 0.166

Rotational constants (GHz): 2.250, 0.493, 0.478